**Conformers, calculated (gas phase, atoms numbered as in the SMILES, hydrogens last, from a machine-learned potential, ±0.4 kJ/mol)**

C#CN1CC[C@H](C(C)=O)CC1=O:

| conformer | shape | ΔE (kJ/mol) |
| --- | --- | --- |
| 1 | C5-C6-C7-C8 175° | 0.0 |
| 2 | C5-C6-C7-C8 -164° | 1.0 |
| 3 | C5-C6-C7-C8 -161° | 1.0 |
| 4 | C5-C6-C7-C8 -82° | 5.8 |

C#CN1CC[C@H](C)CC1=O:

| conformer | shape | ΔE (kJ/mol) |
| --- | --- | --- |
| 1 | differs in other angles | 0.0 |
| 2 | differs in other angles | 11.3 |
| 3 | differs in other angles | 11.5 |